**Conformers, computed (gas phase, atoms numbered as in the SMILES, hydrogens last, from a machine-learned potential, ±0.1 kcal/mol)**

COC(=O)[C@H]1CCCC[C@H]2CCCC[C@H]21

| conformer | shape | energy above the lowest (kcal/mol) |
| --- | --- | --- |
| 1 | C1-O2-C3-O4 1°; O2-C3-C5-C6 94°; C9 on C10 axial; C5 on C15 equatorial | 0.00 |
| 2 | C1-O2-C3-O4 -3°; O2-C3-C5-C6 155°; C9 on C10 axial; C5 on C15 equatorial | 0.99 |
| 3 | C1-O2-C3-O4 0°; O2-C3-C5-C6 46° | 1.62 |
| 4 | C1-O2-C3-O4 -2°; O2-C3-C5-C6 154° | 1.62 |
| 5 | C1-O2-C3-O4 1°; O2-C3-C5-C6 -76°; C9 on C10 axial; C5 on C15 equatorial | 1.95 |

COC(=O)[C@H]1CCCC[C@H]2SCCC[C@H]21

| conformer | shape | energy above the lowest (kcal/mol) |
| --- | --- | --- |
| 1 | C1-O2-C3-O4 -2°; O2-C3-C5-C6 147°; C9 on C10 axial; C5 on C15 equatorial | 0.00 |
| 2 | C1-O2-C3-O4 0°; O2-C3-C5-C6 -40°; C9 on C10 axial; C5 on C15 equatorial | 1.42 |
| 3 | C1-O2-C3-O4 1°; O2-C3-C5-C6 95°; C9 on C10 axial; C5 on C15 equatorial | 3.12 |
| 4 | C1-O2-C3-O4 -1°; O2-C3-C5-C6 27°; C9 on C10 axial; C5 on C15 equatorial | 3.34 |
| 5 | C1-O2-C3-O4 -1°; O2-C3-C5-C6 167° | 3.68 |

COC(=O)[C@H]1CCCC[C@H]2SCCC[C@@H]21

| conformer | shape | energy above the lowest (kcal/mol) |
| --- | --- | --- |
| 1 | C1-O2-C3-O4 0°; O2-C3-C5-C6 -64°; C9 on C10 equatorial; C5 on C15 equatorial | 0.00 |
| 2 | C1-O2-C3-O4 1°; O2-C3-C5-C6 -49°; C9 on C10 equatorial; C5 on C15 equatorial | 0.62 |
| 3 | C1-O2-C3-O4 0°; O2-C3-C5-C6 -116°; C9 on C10 equatorial; C5 on C15 equatorial | 1.35 |
| 4 | C1-O2-C3-O4 -2°; O2-C3-C5-C6 130°; C9 on C10 equatorial; C5 on C15 equatorial | 1.48 |
| 5 | C1-O2-C3-O4 1°; O2-C3-C5-C6 85° | 2.66 |

COC(=O)[C@H]1CCCC[C@@H]2SCCC[C@@H]21

| conformer | shape | energy above the lowest (kcal/mol) |
| --- | --- | --- |
| 1 | C1-O2-C3-O4 2°; O2-C3-C5-C6 88°; C9 on C10 axial; C5 on C15 equatorial | 0.00 |
| 2 | C1-O2-C3-O4 0°; O2-C3-C5-C6 -123°; C9 on C10 axial; C5 on C15 equatorial | 0.95 |
| 3 | C1-O2-C3-O4 0°; O2-C3-C5-C6 -63° | 1.74 |
| 4 | C1-O2-C3-O4 2°; O2-C3-C5-C6 86° | 3.21 |
| 5 | C1-O2-C3-O4 0°; O2-C3-C5-C6 104° | 4.14 |

COC(=O)[C@H]1CCCCC[C@@H](N(C)C)N1

| conformer | shape | energy above the lowest (kcal/mol) |
| --- | --- | --- |
| 1 | C1-O2-C3-O4 2°; O2-C3-C5-C6 -71°; C10-C11-N12-C13 64° | 0.00 |
| 2 | C1-O2-C3-O4 -1°; O2-C3-C5-C6 45°; C10-C11-N12-C13 -73° | 0.18 |
| 3 | C1-O2-C3-O4 0°; O2-C3-C5-C6 -168°; C10-C11-N12-C13 -74° | 0.41 |
| 4 | C1-O2-C3-O4 -1°; O2-C3-C5-C6 -168°; C10-C11-N12-C13 62° | 0.99 |
| 5 | C1-O2-C3-O4 1°; O2-C3-C5-C6 -70°; C10-C11-N12-C13 -172° | 1.42 |

COC(=O)[C@H]1CCCCC[C@H]([N+](=O)[O-])S1

| conformer | shape | energy above the lowest (kcal/mol) |
| --- | --- | --- |
| 1 | C1-O2-C3-O4 -3°; O2-C3-C5-C6 146°; C10-C11-N12-O13 133° | 0.00 |
| 2 | C1-O2-C3-O4 4°; O2-C3-C5-C6 -64°; C10-C11-N12-O13 -71° | 0.29 |
| 3 | C1-O2-C3-O4 -3°; O2-C3-C5-C6 142°; C10-C11-N12-O13 -79° | 0.39 |
| 4 | C1-O2-C3-O4 -3°; O2-C3-C5-C6 132°; C10-C11-N12-O13 75° | 1.05 |
| 5 | C1-O2-C3-O4 -2°; O2-C3-C5-C6 163°; C10-C11-N12-O13 -58° | 1.23 |